Electron affinities of radicals, computed (gas phase, 298.15 K, ±2 kJ/mol)

| radical | anion | electron affinity (kJ/mol) |
| --- | --- | --- |
| COC(=O)c1cccc([NH])n1 | COC(=O)c1cccc([NH-])n1 | 220 |
| COC(=O)c1cccc([O])n1 | COC(=O)c1cccc([O-])n1 | 290 |
| [CH2]C(=O)Oc1cccc(C(=O)OC)n1 | [CH2-]C(=O)Oc1cccc(C(=O)OC)n1 | 237 |